**Geometry, computed (isolated molecules, Å, at the energy minimum)**

22
C10H11Br
H 0.469 3.956 -0.022
H -0.001 3.618 2.391
H 0.510 2.023 -1.559
H -0.377 -0.589 1.720
C 0.097 -0.591 -0.972
H 2.002 -1.817 -1.099
C 1.005 -1.809 -0.665
H 0.078 -2.856 -2.346
C -1.096 -1.579 -1.017
H -1.877 -1.392 -1.750
H 1.081 -1.965 0.411
C 0.283 2.961 0.357
C -0.085 -2.714 -1.279
H -1.549 -1.677 -0.030
C -0.191 0.398 1.321
C -0.213 1.493 2.170
H 0.304 -0.238 -1.984
C 0.071 0.579 -0.040
Br -0.572 1.224 4.008
H -0.268 -3.679 -0.815
C 0.021 2.782 1.709
C 0.306 1.872 -0.508
SMILES: Brc1cccc(C2CCC2)c1

26
C8H15NO2
O -2.001 -0.486 0.310
H -3.083 -1.035 2.572
H 0.245 1.110 1.167
C -0.169 3.068 -0.731
H -0.668 -2.112 -1.282
C 0.604 0.189 -0.752
C -2.279 -1.765 2.568
H 2.004 1.166 -2.059
H 2.114 -1.331 -0.822
C 1.133 -1.144 -1.268
H 1.851 3.476 -1.002
H 1.077 -0.437 1.271
C 1.611 1.294 -1.045
C -1.031 -0.542 1.027
H -0.431 4.114 -0.668
H -2.132 -2.181 3.559
C 1.098 2.699 -0.918
O -1.037 -1.145 2.224
C 0.295 0.106 0.740
N 0.251 -2.241 -0.878
H 1.282 -1.063 -2.352
H 0.610 -3.123 -1.216
H -0.329 0.406 -1.279
H -2.514 -2.551 1.855
H 2.476 1.176 -0.383
H -0.975 2.353 -0.637
SMILES: C=CC[C@@H](CN)CC(=O)OC

23
C8H11ClN2O
H 0.675 0.622 1.514
C 0.493 -0.187 -1.114
Cl 0.401 0.197 -2.858
H 0.016 -3.030 0.767
H -1.022 1.028 1.744
H -0.527 -1.299 2.500
C -0.136 2.217 -0.547
H 0.860 -2.256 -1.460
H -0.838 -1.858 -1.246
H 1.303 -1.850 0.941
C 0.270 -1.982 0.610
C -1.831 0.519 -0.743
N 0.948 2.852 -0.334
N -2.935 0.345 -1.039
H 2.703 2.660 0.237
H 1.513 0.034 -0.816
C -0.645 -1.086 1.437
C -0.439 0.746 -0.315
H -1.688 -1.291 1.183
C 0.169 -1.650 -0.877
H -0.929 2.845 -0.932
C -0.337 0.386 1.190
O 1.976 2.038 0.157
SMILES: N#C[C@@]1(/C=N\O)CCCC[C@H]1Cl

17
C5H10OS
C -2.551 -0.624 -0.139
C 0.608 0.375 0.245
H 0.797 -0.532 -1.696
H 2.334 -0.928 0.293
C 1.399 1.637 0.003
C 0.006 -0.153 -1.049
O 1.578 2.145 -1.077
H 0.940 -1.536 1.190
H -3.362 -1.339 -0.034
H -0.192 0.657 0.940
S -1.151 -1.521 -0.830
C 1.508 -0.642 0.945
H -2.864 0.170 -0.814
H -2.324 -0.209 0.841
H -0.493 0.646 -1.596
H 1.843 2.086 0.912
H 1.925 -0.232 1.865
SMILES: CSC[C@@H](C)C=O

41
C12H22F2N2O3
F 0.399 0.705 5.101
H 2.079 -0.697 0.090
H 0.068 -2.636 2.686
N -2.520 0.400 2.029
H -0.671 1.043 -2.100
H -1.336 0.195 4.292
H -1.559 -0.862 -0.833
H -0.451 0.962 0.412
F -0.153 -1.361 4.657
C 0.303 0.111 2.845
H -3.035 1.908 0.845
H -1.990 -1.446 2.799
C -1.816 -0.873 1.885
C -0.481 -0.725 -0.883
H 1.908 -0.564 -2.264
C 1.361 0.382 -2.149
H 1.191 2.139 -5.733
H -0.020 -1.714 -0.970
N -2.944 0.905 0.758
C 0.034 -0.017 0.369
H -2.232 -1.467 1.066
C 1.527 0.248 0.176
H -3.855 0.534 0.509
H 0.176 1.169 2.616
H 1.758 0.615 -6.474
H -3.324 0.259 2.628
O 1.771 1.038 -0.978
H 2.902 1.698 -5.634
H 1.363 -2.150 1.604
C 0.282 -2.157 1.734
C -0.136 0.090 -2.124
C 1.888 1.309 -5.652
C -0.285 -0.074 4.217
H 1.951 0.818 0.999
O 1.626 0.552 -4.465
H 1.373 -0.081 2.939
O 1.997 2.429 -3.283
C 1.713 1.265 -3.325
H -0.419 -0.439 -3.034
C -0.294 -0.737 1.702
H -0.150 -2.771 0.944
SMILES: COC(=O)[C@@H]1CC[C@@H]([C@](C)(CNN)CC(F)F)CO1